# Conformers of CCC/C(=N\C)P(C)C (computed, gas phase, atoms numbered as in the SMILES, hydrogens last, machine-learned potential, ±0.1 kcal/mol)

conformer	shape	energy above the lowest (kcal/mol)
1	C1-C2-C3-C4 179°; C2-C3-C4-N5 74°; C3-C4-P7-C8 165°	0.00
2	C1-C2-C3-C4 179°; C2-C3-C4-N5 89°; C3-C4-P7-C8 -176°	0.24
3	C1-C2-C3-C4 63°; C2-C3-C4-N5 -108°; C3-C4-P7-C8 69°	0.70
4	C1-C2-C3-C4 -56°; C2-C3-C4-N5 -64°; C3-C4-P7-C8 -65°	1.32
5	C1-C2-C3-C4 -66°; C2-C3-C4-N5 109°; C3-C4-P7-C8 -124°	1.96